Calculated conformers (isolated molecules, atoms numbered as in the SMILES, hydrogens last, ±0.4 kJ/mol)

**CC(=O)c1ccc([N+](=O)[O-])nn1**

conformer: shape | ΔE (kJ/mol)
1: C1-C2-C4-C5 180°; C6-C7-N8-O9 -179° | 0.0
2: C1-C2-C4-C5 -1°; C6-C7-N8-O9 0° | 30.0

**CP(C)[C@H]1C[C@H]1c1ccc(C#N)cc1**

1: C1-P2-C4-C5 -153°; C5-C6-C7-C8 -171° | 0.0
2: C1-P2-C4-C5 89°; C5-C6-C7-C8 -44° | 7.9
3: C1-P2-C4-C5 -48°; C5-C6-C7-C8 156° | 15.5